Computed conformers (gas phase, atoms numbered as in the SMILES, hydrogens last, machine-learned potential, ±0.4 kJ/mol)

NS(=O)(=O)C[C@H]1CC[C@@H]2CCCCNC[C@H]2C1:

conformer,shape,energy above the lowest (kJ/mol)
1,H18-N1-S2-O3 133°; N1-S2-C5-C6 -65°; S2-C5-C6-C7 157°; C5 on C6 equatorial; C10 on C9 equatorial; C15 on C16 equatorial,0.00
2,H18-N1-S2-O3 3°; N1-S2-C5-C6 81°; S2-C5-C6-C7 171°; C5 on C6 equatorial; C10 on C9 equatorial; C15 on C16 equatorial,3.06
3,H18-N1-S2-O3 0°; N1-S2-C5-C6 174°; S2-C5-C6-C7 73°; C5 on C6 equatorial; C10 on C9 equatorial; C15 on C16 equatorial,6.58
4,H18-N1-S2-O3 125°; N1-S2-C5-C6 -170°; S2-C5-C6-C7 170°; C5 on C6 equatorial; C10 on C9 equatorial; C15 on C16 equatorial,7.26
5,H18-N1-S2-O3 0°; N1-S2-C5-C6 -64°; S2-C5-C6-C7 158°; C5 on C6 equatorial; C10 on C9 equatorial; C15 on C16 equatorial,7.42

NS(=O)(=O)C[C@H]1CC[C@@H]2CCCCNC[C@@H]2C1:

conformer,shape,energy above the lowest (kJ/mol)
1,H18-N1-S2-O3 -124°; N1-S2-C5-C6 -65°; S2-C5-C6-C7 155°; C5 on C6 equatorial; C10 on C9 equatorial; C15 on C16 axial,0.00
2,H18-N1-S2-O3 -132°; N1-S2-C5-C6 65°; S2-C5-C6-C7 82°; C5 on C6 equatorial; C10 on C9 equatorial; C15 on C16 axial,1.36
3,H18-N1-S2-O3 130°; N1-S2-C5-C6 173°; S2-C5-C6-C7 74°; C5 on C6 equatorial; C10 on C9 equatorial; C15 on C16 axial,4.97
4,H18-N1-S2-O3 126°; N1-S2-C5-C6 83°; S2-C5-C6-C7 170°; C5 on C6 equatorial; C10 on C9 equatorial; C15 on C16 axial,5.55
5,H18-N1-S2-O3 127°; N1-S2-C5-C6 63°; S2-C5-C6-C7 80°; C5 on C6 equatorial; C10 on C9 equatorial; C15 on C16 axial,6.28

NS(=O)(=O)C[C@H]1CCCCS1:

conformer,shape,energy above the lowest (kJ/mol)
1,H12-N1-S2-O3 -110°; N1-S2-C5-C6 78°; S2-C5-C6-C7 167°; C5 on C6 equatorial,0.00
2,H12-N1-S2-O3 6°; N1-S2-C5-C6 169°; S2-C5-C6-C7 70°; C5 on C6 equatorial,0.76
3,H12-N1-S2-O3 7°; N1-S2-C5-C6 -82°; S2-C5-C6-C7 67°; C5 on C6 equatorial,4.63
4,H12-N1-S2-O3 175°; N1-S2-C5-C6 -68°; S2-C5-C6-C7 -62°; C5 on C6 equatorial,5.89
5,H12-N1-S2-O3 -6°; N1-S2-C5-C6 -167°; S2-C5-C6-C7 168°; C5 on C6 equatorial,8.90

NS(=O)(=O)C[C@H]1CN(CCCc2ccccc2)CS1:

conformer,shape,energy above the lowest (kJ/mol)
1,H20-N1-S2-O3 -3°; N1-S2-C5-C6 64°; S2-C5-C6-C7 163°; C7-N8-C9-C10 162°; N8-C9-C10-C11 -56°,0.00
2,H20-N1-S2-O3 180°; N1-S2-C5-C6 -52°; S2-C5-C6-C7 -36°; C7-N8-C9-C10 173°; N8-C9-C10-C11 -175°; hydrogen bond N1-H···N8 2.05 Å,2.38
3,H20-N1-S2-O3 122°; N1-S2-C5-C6 65°; S2-C5-C6-C7 73°; C7-N8-C9-C10 165°; N8-C9-C10-C11 -177°,3.32
4,H20-N1-S2-O3 6°; N1-S2-C5-C6 177°; S2-C5-C6-C7 70°; C7-N8-C9-C10 72°; N8-C9-C10-C11 177°,3.47
5,H20-N1-S2-O3 131°; N1-S2-C5-C6 174°; S2-C5-C6-C7 77°; C7-N8-C9-C10 70°; N8-C9-C10-C11 174°,4.02